# Conformers (computed, gas phase, atoms numbered as in the SMILES, hydrogens last, ±0.004 eV)

## CC(=O)C/N=C\C=C/S(C)(=O)=O

conformer,shape,energy above the lowest (eV)
1,C1-C2-C4-N5 27°; C2-C4-N5-C6 116°; N5-C6-C7-C8 -76°; C7-C8-S9-C10 120°,0.000
2,C1-C2-C4-N5 72°; C2-C4-N5-C6 83°; N5-C6-C7-C8 -175°; C7-C8-S9-C10 86°,0.052
3,C1-C2-C4-N5 -69°; C2-C4-N5-C6 -84°; N5-C6-C7-C8 -170°; C7-C8-S9-C10 81°,0.057
4,C1-C2-C4-N5 28°; C2-C4-N5-C6 162°; N5-C6-C7-C8 -171°; C7-C8-S9-C10 86°,0.065

## CC(=O)C/N=C\C=C\S(C)(=O)=O

conformer,shape,energy above the lowest (eV)
1,C1-C2-C4-N5 156°; C2-C4-N5-C6 73°; N5-C6-C7-C8 -177°; C7-C8-S9-C10 -108°,0.000
2,C1-C2-C4-N5 156°; C2-C4-N5-C6 72°; N5-C6-C7-C8 -172°; C7-C8-S9-C10 -105°,0.001
3,C1-C2-C4-N5 -27°; C2-C4-N5-C6 -158°; N5-C6-C7-C8 -179°; C7-C8-S9-C10 116°,0.061
4,C1-C2-C4-N5 -87°; C2-C4-N5-C6 -86°; N5-C6-C7-C8 175°; C7-C8-S9-C10 106°,0.067
5,C1-C2-C4-N5 -88°; C2-C4-N5-C6 -88°; N5-C6-C7-C8 177°; C7-C8-S9-C10 108°,0.069

## NS(=O)(=O)[C@@H]1COCO1

conformer,shape,energy above the lowest (eV)
1,H10-N1-S2-O3 -176°; N1-S2-C5-C6 172°,0.000
2,H10-N1-S2-O3 11°; N1-S2-C5-C6 179°,0.008
3,H10-N1-S2-O3 -175°; N1-S2-C5-C6 66°,0.055
4,H10-N1-S2-O3 -10°; N1-S2-C5-C6 57°,0.092

## CC(=O)c1cc2ccccc2cn1

conformer,shape,energy above the lowest (eV)
1,C1-C2-C4-C5 180°,0.000
2,C1-C2-C4-C5 -2°,0.224

## CCOc1nn[nH]c1OC

conformer,shape,energy above the lowest (eV)
1,C1-C2-O3-C4 179°; C2-O3-C4-N5 3°; N7-C8-O9-C10 141°,0.000
2,C1-C2-O3-C4 179°; C2-O3-C4-N5 0°; N7-C8-O9-C10 -179°,0.001
3,C1-C2-O3-C4 73°; C2-O3-C4-N5 19°; N7-C8-O9-C10 -163°,0.011
4,C1-C2-O3-C4 -180°; C2-O3-C4-N5 0°; N7-C8-O9-C10 -1°,0.130
5,C1-C2-O3-C4 77°; C2-O3-C4-N5 4°; N7-C8-O9-C10 2°,0.145

## CN(C)CBc1ccc(Cl)cc1

conformer,shape,energy above the lowest (eV)
1,C1-N2-C4-B5 -169°; N2-C4-B5-C6 16°; C4-B5-C6-C7 7°,0.000
2,C1-N2-C4-B5 -67°; N2-C4-B5-C6 175°; C4-B5-C6-C7 175°,0.044
3,C1-N2-C4-B5 -62°; N2-C4-B5-C6 180°; C4-B5-C6-C7 -180°,0.133